**Computed bond strengths (gas phase, 298.15 K, ±0.02 eV)**

COC(=O)c1ncccc1C

bond  radicals formed             bond dissociation enthalpy (eV)
C-O   [CH3] + Cc1cccnc1C([O])=O   3.733
C-H   [CH2]c1cccnc1C(=O)OC + [H]  3.927
C-C   CO[C]=O + Cc1[c]nccc1       4.249
C-H   [CH2]OC(=O)c1ncccc1C + [H]  4.289
C-O   C[O] + Cc1cccnc1[C]=O       4.291
C-C   COC(=O)c1[c]cccn1 + [CH3]   4.506
C-H   COC(=O)c1n[c]ccc1C + [H]    4.653
C-H   COC(=O)c1ncc[c]c1C + [H]    4.869
C-H   COC(=O)c1nc[c]cc1C + [H]    4.903

BrCC#CCBr

bond  radicals formed     bond dissociation enthalpy (eV)
C-Br  [Br] + [CH2]C#CCBr  2.430
C-H   Br[CH]C#CCBr + [H]  3.797
C-C   [CH2]Br + [C]#CCBr  5.316

CSCCC[N+](=O)[O-]

bond  radicals formed               bond dissociation enthalpy (eV)
C-N   [CH2]CCSC + O=[N+][O-]        2.691
C-S   C[S] + [CH2]CC[N+](=O)[O-]    3.166
C-S   [CH3] + O=[N+]([O-])CCC[S]    3.186
C-C   [CH2]SC + [CH2]C[N+](=O)[O-]  3.600
C-C   [CH2]CSC + [CH2][N+](=O)[O-]  3.891
C-H   CS[CH]CC[N+](=O)[O-] + [H]    3.997
C-H   [CH2]SCCC[N+](=O)[O-] + [H]   4.051
C-H   CSCC[CH][N+](=O)[O-] + [H]    4.179
C-H   CSC[CH]C[N+](=O)[O-] + [H]    4.234